**Bond lengths and angles, computed (isolated molecules, atoms numbered as in the SMILES, hydrogens last)**

O=C(N[C@H]1c2nc[nH]c2[C@H]1/C=N\[C@H]1CCCNC1)c1ncncn1

bond	length (Å)
O1=C2	1.214
C2-N3	1.351
N3-C4	1.432
C4-C5	1.513
C5:N6	1.376
N6:C7	1.319
C7:N8	1.383
N8:C9	1.369
C9-C10	1.519
C10-C11	1.501
C11=N12	1.271
N12-C13	1.457
C13-C14	1.524
C14-C15	1.525
C15-C16	1.520
C16-N17	1.458
N17-C18	1.457
C2-C19	1.517
C19:N20	1.335
N20:C21	1.331
C21:N22	1.330
N22:C23	1.333
C23:N24	1.331
C10-C4	1.628
C18-C13	1.525
N24:C19	1.328
C9:C5	1.342

angle	value (degrees)
O1-C2-N3	124.5
O1-C2-C19	122.1
N3-C2-C19	113.4
C2-N3-C4	120.8
N3-C4-C5	117.6
N3-C4-C10	117.8
C5-C4-C10	85.6
C4-C5-N6	150.8
C4-C5-C9	94.4
N6-C5-C9	113.2
C5-N6-C7	101.7
N6-C7-N8	114.3
C7-N8-C9	104.4
N8-C9-C10	155.8

CC(C)[C@H]1CCN(C2CC2)C1

bond	length (Å)
C1-C2	1.524
C2-C3	1.525
C2-C4	1.525
C4-C5	1.550
C5-C6	1.532
C6-N7	1.459
N7-C8	1.427
C8-C9	1.497
C9-C10	1.507
N7-C11	1.455
C11-C4	1.528
C10-C8	1.497

angle	value (degrees)
C1-C2-C3	110.1
C1-C2-C4	110.9
C3-C2-C4	111.4
C2-C4-C5	114.1
C2-C4-C11	114.3
C5-C4-C11	103.1
C4-C5-C6	104.9
C5-C6-N7	103.8
C6-N7-C8	113.6
C6-N7-C11	104.0
C8-N7-C11	113.8
N7-C8-C9	117.4
N7-C8-C10	117.5
C9-C8-C10	60.4

COC(=O)CC(=O)/N=C/S

bond	length (Å)
C1-O2	1.435
O2-C3	1.337
C3=O4	1.204
C3-C5	1.509
C5-C6	1.509
C6=O7	1.206
C6-N8	1.410
N8=C9	1.271
C9-S10	1.737

angle	value (degrees)
C1-O2-C3	114.4
O2-C3-O4	124.1
O2-C3-C5	111.1
O4-C3-C5	124.8
C3-C5-C6	109.8
C5-C6-O7	123.3
C5-C6-N8	113.1
O7-C6-N8	123.6
C6-N8-C9	115.9
N8-C9-S10	123.6

COC(=O)CC(=O)/N=C\S

bond	length (Å)
C1-O2	1.435
O2-C3	1.336
C3=O4	1.205
C3-C5	1.508
C5-C6	1.510
C6=O7	1.209
C6-N8	1.398
N8=C9	1.273
C9-S10	1.741

angle	value (degrees)
C1-O2-C3	114.5
O2-C3-O4	124.2
O2-C3-C5	111.4
O4-C3-C5	124.5
C3-C5-C6	109.5
C5-C6-O7	122.7
C5-C6-N8	113.3
O7-C6-N8	123.8
C6-N8-C9	122.8
N8-C9-S10	131.1

C[C@]1(/C(=C\c2ccccc2)OCS(N)(=O)=O)CCSC[C@H]1N

bond	length (Å)
C1-C2	1.536
C2-C3	1.520
C3=C4	1.338
C4-C5	1.483
C5:C6	1.396
C6:C7	1.391
C7:C8	1.391
C8:C9	1.391
C9:C10	1.390
C3-O11	1.390
O11-C12	1.397
C12-S13	1.801
S13-N14	1.612
S13=O15	1.429
S13=O16	1.426
C2-C17	1.537
C17-C18	1.520
C18-S19	1.820
S19-C20	1.817
C20-C21	1.525
C21-N22	1.471
C21-C2	1.568
C10:C5	1.397

angle	value (degrees)
C1-C2-C3	107.7
C1-C2-C17	107.4
C1-C2-C21	108.4
C3-C2-C17	115.3
C3-C2-C21	107.2
C17-C2-C21	110.7
C2-C3-C4	132.4
C2-C3-O11	105.7
C4-C3-O11	121.9
C3-C4-C5	129.7
C4-C5-C6	119.8
C4-C5-C10	121.2
C6-C5-C10	118.8
C5-C6-C7	120.6

C[C@]1(/C(=C\c2ccccc2)OCS(N)(=O)=O)CCSC[C@@H]1N

bond	length (Å)
C1-C2	1.525
C2-C3	1.517
C3=C4	1.339
C4-C5	1.480
C5:C6	1.396
C6:C7	1.390
C7:C8	1.391
C8:C9	1.391
C9:C10	1.390
C3-O11	1.390
O11-C12	1.395
C12-S13	1.787
S13-N14	1.634
S13=O15	1.427
S13=O16	1.428
C2-C17	1.548
C17-C18	1.521
C18-S19	1.806
S19-C20	1.807
C20-C21	1.525
C21-N22	1.463
C21-C2	1.550
C10:C5	1.396

angle	value (degrees)
C1-C2-C3	112.7
C1-C2-C17	109.4
C1-C2-C21	111.0
C3-C2-C17	106.4
C3-C2-C21	106.9
C17-C2-C21	110.3
C2-C3-C4	132.3
C2-C3-O11	108.8
C4-C3-O11	118.8
C3-C4-C5	129.7
C4-C5-C6	120.5
C4-C5-C10	120.6
C6-C5-C10	118.8
C5-C6-C7	120.6